Computed conformers of C[C@H](O)CC(N)=O (gas phase, atoms numbered as in the SMILES, hydrogens last, from a machine-learned potential, ±0.004 eV):

conformer,shape,relative energy (eV)
1,C1-C2-O3-H12 -179°; C1-C2-C4-C5 -178°; C2-C4-C5-N6 160°; C4-C5-N6-H15 176°; hydrogen bond O3-H···O7 1.99 Å,0.000
2,C1-C2-O3-H12 -73°; C1-C2-C4-C5 62°; C2-C4-C5-N6 -147°; C4-C5-N6-H15 -3°; hydrogen bond O3-H···O7 1.97 Å,0.040
3,C1-C2-O3-H12 58°; C1-C2-C4-C5 -168°; C2-C4-C5-N6 -43°; C4-C5-N6-H15 -179°; hydrogen bond N6-H···O3 2.05 Å,0.080
4,C1-C2-O3-H12 51°; C1-C2-C4-C5 52°; C2-C4-C5-N6 62°; C4-C5-N6-H15 -17°; hydrogen bond N6-H···O3 2.11 Å,0.081
5,C1-C2-O3-H12 176°; C1-C2-C4-C5 -176°; C2-C4-C5-N6 -83°; C4-C5-N6-H15 -173°,0.121